Bond lengths and angles (calculated, gas phase, atoms numbered as in the SMILES, hydrogens last)

ClCCOc1nnn[nH]1

bond: length (Å)
- Cl1-C2: 1.781
- C2-C3: 1.507
- C3-O4: 1.437
- O4-C5: 1.322
- C5:N6: 1.309
- N6:N7: 1.369
- N7:N8: 1.282
- N8:N9: 1.354
- N9:C5: 1.338

angle: value (degrees)
- Cl1-C2-C3: 111.3
- C2-C3-O4: 112.3
- C3-O4-C5: 114.7
- O4-C5-N6: 129.1
- O4-C5-N9: 121.4
- N6-C5-N9: 109.5
- C5-N6-N7: 104.9
- N6-N7-N8: 111.5
- N7-N8-N9: 106.2
- N8-N9-C5: 107.9

ClCO[C@@H](Cc1ncno1)NNCc1ncncn1

bond: length (Å)
- Cl1-C2: 1.812
- C2-O3: 1.376
- O3-C4: 1.439
- C4-C5: 1.521
- C5-C6: 1.485
- C6:N7: 1.295
- N7:C8: 1.374
- C8:N9: 1.300
- N9:O10: 1.402
- C4-N11: 1.427
- N11-N12: 1.423
- N12-C13: 1.450
- C13-C14: 1.509
- C14:N15: 1.332
- N15:C16: 1.333
- C16:N17: 1.330
- N17:C18: 1.331
- C18:N19: 1.330
- O10:C6: 1.339
- N19:C14: 1.339

angle: value (degrees)
- Cl1-C2-O3: 113.0
- C2-O3-C4: 114.6
- O3-C4-C5: 109.4
- O3-C4-N11: 111.2
- C5-C4-N11: 109.1
- C4-C5-C6: 110.2
- C5-C6-N7: 129.0
- C5-C6-O10: 117.3
- N7-C6-O10: 113.7
- C6-N7-C8: 101.6
- N7-C8-N9: 115.5
- C8-N9-O10: 102.8
- N9-O10-C6: 106.4
- C4-N11-N12: 115.3

ClCO[C@@H]1C[C@@H]2CCC[C@@H]2CN1

bond: length (Å)
- Cl1-C2: 1.821
- C2-O3: 1.366
- O3-C4: 1.425
- C4-C5: 1.512
- C5-C6: 1.529
- C6-C7: 1.527
- C7-C8: 1.542
- C8-C9: 1.547
- C9-C10: 1.537
- C10-C11: 1.520
- C11-N12: 1.460
- N12-C4: 1.444
- C10-C6: 1.534

angle: value (degrees)
- Cl1-C2-O3: 113.2
- C2-O3-C4: 115.3
- O3-C4-C5: 108.7
- O3-C4-N12: 108.4
- C5-C4-N12: 109.2
- C4-C5-C6: 111.6
- C5-C6-C7: 111.5
- C5-C6-C10: 111.0
- C7-C6-C10: 102.4
- C6-C7-C8: 104.4
- C7-C8-C9: 105.8
- C8-C9-C10: 105.9
- C9-C10-C11: 114.9
- C9-C10-C6: 104.0

ClCO[C@@H]1C[C@@H]2CCC[C@H]2CN1

bond: length (Å)
- Cl1-C2: 1.811
- C2-O3: 1.378
- O3-C4: 1.417
- C4-C5: 1.520
- C5-C6: 1.518
- C6-C7: 1.523
- C7-C8: 1.550
- C8-C9: 1.551
- C9-C10: 1.524
- C10-C11: 1.518
- C11-N12: 1.468
- N12-C4: 1.455
- C10-C6: 1.525

angle: value (degrees)
- Cl1-C2-O3: 112.0
- C2-O3-C4: 113.8
- O3-C4-C5: 107.8
- O3-C4-N12: 109.0
- C5-C4-N12: 114.5
- C4-C5-C6: 107.4
- C5-C6-C7: 119.3
- C5-C6-C10: 111.3
- C7-C6-C10: 102.4
- C6-C7-C8: 103.9
- C7-C8-C9: 106.1
- C8-C9-C10: 104.1
- C9-C10-C11: 119.3
- C9-C10-C6: 102.4

ClCOCc1nnon1

bond: length (Å)
- Cl1-C2: 1.800
- C2-O3: 1.382
- O3-C4: 1.420
- C4-C5: 1.490
- C5:N6: 1.384
- N6:N7: 1.252
- N7:O8: 1.399
- O8:N9: 1.352
- N9:C5: 1.299

angle: value (degrees)
- Cl1-C2-O3: 112.2
- C2-O3-C4: 114.0
- O3-C4-C5: 111.2
- C4-C5-N6: 123.7
- C4-C5-N9: 125.1
- N6-C5-N9: 111.2
- C5-N6-N7: 107.6
- N6-N7-O8: 108.0
- N7-O8-N9: 108.4
- O8-N9-C5: 104.8